**Computed deprotonation enthalpies (gas phase, 298.15 K, from a machine-learned potential, ±2 kJ/mol)**

CN(C)C(=O)CCC#N

ion formed	atom	deprotonation enthalpy (kJ/mol)
CN(C)C(=O)[CH-]CC#N	C	1516.0
CN(C)C(=O)C[CH-]C#N	C	1533.8

CN(C)C(=O)CCO

ion formed	atom	deprotonation enthalpy (kJ/mol)
CN(C)C(=O)[CH-]CO	C	1538.8
CN(C)C(=O)CC[O-]	O	1545.2